# Conformers (computed, isolated molecules, atoms numbered as in the SMILES, hydrogens last, from a machine-learned potential, ±0.4 kJ/mol)

## c1ccc(O[C@H]2N[C@H]2C2CCC2)cc1

conformer	shape	energy above the lowest (kJ/mol)
1	C3-C4-O5-C6 -176°; C4-O5-C6-N7 -155°; N7-C8-C9-C10 -89°	0.00
2	C3-C4-O5-C6 -10°; C4-O5-C6-N7 82°; N7-C8-C9-C10 167°	0.96
3	C3-C4-O5-C6 179°; C4-O5-C6-N7 -154°; N7-C8-C9-C10 174°	1.16
4	C3-C4-O5-C6 167°; C4-O5-C6-N7 83°; N7-C8-C9-C10 173°	4.86
5	C3-C4-O5-C6 -177°; C4-O5-C6-N7 -154°; N7-C8-C9-C10 -75°	4.96

## C[C@H](CCC(F)(F)F)S(C)(=O)=O

conformer	shape	energy above the lowest (kJ/mol)
1	C1-C2-C3-C4 174°; C2-C3-C4-C5 -167°; C3-C4-C5-F6 -59°; C1-C2-S9-C10 -51°	0.00
2	C1-C2-C3-C4 -59°; C2-C3-C4-C5 173°; C3-C4-C5-F6 179°; C1-C2-S9-C10 -69°	0.13
3	C1-C2-C3-C4 -54°; C2-C3-C4-C5 179°; C3-C4-C5-F6 -180°; C1-C2-S9-C10 -177°	0.50
4	C1-C2-C3-C4 158°; C2-C3-C4-C5 -178°; C3-C4-C5-F6 178°; C1-C2-S9-C10 57°	0.58
5	C1-C2-C3-C4 59°; C2-C3-C4-C5 64°; C3-C4-C5-F6 170°; C1-C2-S9-C10 -171°	1.02

## CC(C)n1cc(F)c(Cl)c1

conformer	shape	energy above the lowest (kJ/mol)
1	C1-C2-N4-C5 -62°	0.00
2	C1-C2-N4-C5 -117°	0.69

## COCSCC(C)=O

conformer	shape	energy above the lowest (kJ/mol)
1	C1-O2-C3-S4 -72°; O2-C3-S4-C5 -69°; C3-S4-C5-C6 -76°; S4-C5-C6-C7 -84°	0.00
2	C1-O2-C3-S4 -70°; O2-C3-S4-C5 -59°; C3-S4-C5-C6 73°; S4-C5-C6-C7 -135°	3.18
3	C1-O2-C3-S4 160°; O2-C3-S4-C5 -78°; C3-S4-C5-C6 54°; S4-C5-C6-C7 68°	5.12
4	C1-O2-C3-S4 -167°; O2-C3-S4-C5 67°; C3-S4-C5-C6 70°; S4-C5-C6-C7 84°	5.87
5	C1-O2-C3-S4 -73°; O2-C3-S4-C5 -69°; C3-S4-C5-C6 115°; S4-C5-C6-C7 -58°	7.10

## CC(=O)C[C@H]1C(=O)NC(=O)[C@@H]1[C@@H]1CO1

conformer	shape	energy above the lowest (kJ/mol)
1	C1-C2-C4-C5 174°; C2-C4-C5-C6 -56°; C9-C11-C12-C13 20°	0.00
2	C1-C2-C4-C5 178°; C2-C4-C5-C6 -57°; C9-C11-C12-C13 -83°	0.18
3	C1-C2-C4-C5 -177°; C2-C4-C5-C6 173°; C9-C11-C12-C13 25°	0.28
4	C1-C2-C4-C5 -88°; C2-C4-C5-C6 176°; C9-C11-C12-C13 15°	7.64

## OC[C@]12CCCC[C@H]1CCCO2

conformer	shape	energy above the lowest (kJ/mol)
1	H13-O1-C2-C3 -44°; O1-C2-C3-C4 -60°; hydrogen bond O1-H···O12 2.22 Å	0.00
2	H13-O1-C2-C3 58°; O1-C2-C3-C4 -170°	5.56
3	H13-O1-C2-C3 169°; O1-C2-C3-C4 175°	12.20
4	H13-O1-C2-C3 -77°; O1-C2-C3-C4 66°	15.34
5	H13-O1-C2-C3 -178°; O1-C2-C3-C4 60°	16.18